# Tautomeric equilibria, computed (isolated molecules, 298.15 K, ±3 kJ/mol)

tautomer A                tautomer B              ΔH (A to B) (kJ/mol)  ΔG (A to B) (kJ/mol)
CC(C)c1cccc2c1CC(=S)C=C2  CC(C)c1cccc2ccc(S)cc12  -65                   -65